Calculated positions (Å), relaxed molecules. Atoms in the order of the SMILES, hydrogens last

CC(=O)C[C@H]1CC[C@@H](CCl)C1

Angles: C1–C2–O3 122°, C1–C2–C4 116°, O3–C2–C4 122°, C2–C4–C5 114°, C4–C5–C6 114°, C4–C5–C11 114°, C6–C5–C11 102°, C5–C6–C7 104°, C6–C7–C8 105°, C7–C8–C9 114°, C7–C8–C11 106°, C9–C8–C11 114°, C8–C9–Cl10 112°, C5–C11–C8 105°

| atom | x (Å) | y (Å) | z (Å) |
| --- | --- | --- | --- |
| C1 | 3.955 | 0.249 | -0.146 |
| C2 | 2.559 | 0.753 | 0.114 |
| O3 | 2.318 | 1.530 | 1.012 |
| C4 | 1.478 | 0.238 | -0.814 |
| C5 | 0.069 | 0.597 | -0.390 |
| C6 | -1.000 | 0.189 | -1.403 |
| C7 | -2.308 | 0.316 | -0.619 |
| C8 | -1.937 | -0.004 | 0.851 |
| C9 | -2.642 | -1.223 | 1.412 |
| Cl10 | -2.332 | -2.700 | 0.441 |
| C11 | -0.401 | -0.111 | 0.881 |
| H12 | 4.666 | 0.792 | 0.471 |
| H13 | 4.211 | 0.356 | -1.200 |
| H14 | 4.005 | -0.815 | 0.091 |
| H15 | 1.700 | 0.640 | -1.809 |
| H16 | 1.587 | -0.849 | -0.906 |
| H17 | 0.017 | 1.677 | -0.230 |
| H18 | -0.985 | 0.794 | -2.308 |
| H19 | -0.841 | -0.853 | -1.691 |
| H20 | -2.684 | 1.336 | -0.689 |
| H21 | -3.084 | -0.348 | -0.996 |
| H22 | -2.251 | 0.825 | 1.491 |
| H23 | -3.721 | -1.092 | 1.413 |
| H24 | -2.306 | -1.450 | 2.421 |
| H25 | -0.109 | -1.163 | 0.824 |
| H26 | 0.032 | 0.313 | 1.784 |

CC(=O)/C=C/c1cccc(CCl)c1

Angles: C1–C2–O3 121°, C1–C2–C4 119°, O3–C2–C4 119°, C2–C4–C5 124°, C4–C5–C6 126°, C5–C6–C7 123°, C5–C6–C13 119°, C7–C6–C13 118°, C6–C7–C8 120°, C7–C8–C9 120°, C8–C9–C10 120°, C9–C10–C11 120°, C9–C10–C13 119°, C11–C10–C13 120°, C10–C11–Cl12 111°, C6–C13–C10 121°

| atom | x (Å) | y (Å) | z (Å) |
| --- | --- | --- | --- |
| C1 | 1.549 | -3.759 | -0.791 |
| C2 | 0.607 | -3.168 | -1.810 |
| O3 | 0.317 | -3.775 | -2.824 |
| C4 | 0.023 | -1.833 | -1.571 |
| C5 | 0.275 | -1.086 | -0.484 |
| C6 | -0.274 | 0.239 | -0.194 |
| C7 | -1.140 | 0.910 | -1.068 |
| C8 | -1.633 | 2.163 | -0.741 |
| C9 | -1.275 | 2.770 | 0.459 |
| C10 | -0.417 | 2.120 | 1.341 |
| C11 | -0.016 | 2.770 | 2.624 |
| Cl12 | 1.462 | 3.770 | 2.411 |
| C13 | 0.076 | 0.862 | 1.005 |
| H14 | 1.873 | -4.733 | -1.144 |
| H15 | 2.416 | -3.114 | -0.650 |
| H16 | 1.054 | -3.867 | 0.173 |
| H17 | -0.641 | -1.497 | -2.356 |
| H18 | 0.948 | -1.478 | 0.270 |
| H19 | -1.428 | 0.453 | -2.003 |
| H20 | -2.302 | 2.669 | -1.423 |
| H21 | -1.659 | 3.750 | 0.709 |
| H22 | -0.786 | 3.442 | 2.991 |
| H23 | 0.221 | 2.038 | 3.390 |
| H24 | 0.750 | 0.357 | 1.687 |